## Calculated bond lengths and angles (isolated molecules, atoms numbered as in the SMILES, hydrogens last)

### COC(=O)OCN(c1cnno1)S(=O)(=O)c1nnns1

bond: length (Å)
C1-O2: 1.436
O2-C3: 1.323
C3=O4: 1.201
C3-O5: 1.344
O5-C6: 1.430
C6-N7: 1.444
N7-C8: 1.398
C8:C9: 1.360
C9:N10: 1.372
N10:N11: 1.243
N11:O12: 1.475
N7-S13: 1.653
S13=O14: 1.414
S13=O15: 1.419
S13-C16: 1.767
C16:N17: 1.306
N17:N18: 1.356
N18:N19: 1.282
N19:S20: 1.669
O12:C8: 1.323
S20:C16: 1.689

angle: value (degrees)
C1-O2-C3: 113.9
O2-C3-O4: 127.2
O2-C3-O5: 107.8
O4-C3-O5: 124.9
C3-O5-C6: 113.7
O5-C6-N7: 107.2
C6-N7-C8: 118.2
C6-N7-S13: 117.7
C8-N7-S13: 119.2
N7-C8-C9: 133.7
N7-C8-O12: 116.0
C9-C8-O12: 110.2
C8-C9-N10: 105.6
C9-N10-N11: 112.4

### N#CC[C@@H](Cl)c1ccc(C#N)cc1

bond: length (Å)
N1#C2: 1.156
C2-C3: 1.463
C3-C4: 1.532
C4-Cl5: 1.790
C4-C6: 1.503
C6:C7: 1.392
C7:C8: 1.388
C8:C9: 1.393
C9-C10: 1.435
C10#N11: 1.158
C9:C12: 1.397
C12:C13: 1.385
C13:C6: 1.395

angle: value (degrees)
N1-C2-C3: 177.8
C2-C3-C4: 110.3
C3-C4-Cl5: 107.6
C3-C4-C6: 112.5
Cl5-C4-C6: 111.4
C4-C6-C7: 119.3
C4-C6-C13: 121.1
C7-C6-C13: 119.6
C6-C7-C8: 120.5
C7-C8-C9: 119.6
C8-C9-C10: 119.9
C8-C9-C12: 120.2
C10-C9-C12: 119.8
C9-C10-N11: 179.8

### C=C[C@@H](B(O)O)[S@](C)=O

bond: length (Å)
C1=C2: 1.333
C2-C3: 1.497
C3-B4: 1.597
B4-O5: 1.361
B4-O6: 1.349
C3-S7: 1.829
S7-C8: 1.795
S7=O9: 1.497

angle: value (degrees)
C1-C2-C3: 123.7
C2-C3-B4: 116.0
C2-C3-S7: 109.6
B4-C3-S7: 111.0
C3-B4-O5: 116.9
C3-B4-O6: 122.6
O5-B4-O6: 120.6
C3-S7-C8: 98.2
C3-S7-O9: 106.4
C8-S7-O9: 105.9

### CCCNC(=O)OCCc1ccccc1

bond: length (Å)
C1-C2: 1.522
C2-C3: 1.524
C3-N4: 1.448
N4-C5: 1.352
C5=O6: 1.211
C5-O7: 1.354
O7-C8: 1.433
C8-C9: 1.521
C9-C10: 1.503
C10:C11: 1.393
C11:C12: 1.391
C12:C13: 1.390
C13:C14: 1.392
C14:C15: 1.389
C15:C10: 1.396

angle: value (degrees)
C1-C2-C3: 112.9
C2-C3-N4: 113.2
C3-N4-C5: 121.9
N4-C5-O6: 125.6
N4-C5-O7: 110.1
O6-C5-O7: 124.3
C5-O7-C8: 114.5
O7-C8-C9: 111.4
C8-C9-C10: 110.3
C9-C10-C11: 121.2
C9-C10-C15: 120.0
C11-C10-C15: 118.7
C10-C11-C12: 120.8
C11-C12-C13: 120.1